Deprotonation enthalpies (calculated, gas phase, 298.15 K, from a machine-learned potential, ±1.9 kJ/mol)

**Sc1nc(C2CC2)cs1**

| ion formed | atom | deprotonation enthalpy (kJ/mol) |
| --- | --- | --- |
| [S-]c1nc(C2CC2)cs1 | S | 1382.4 |

**NC(=O)CN=CCC=O**

| ion formed | atom | deprotonation enthalpy (kJ/mol) |
| --- | --- | --- |
| NC(=O)CN=C[CH-]C=O | C | 1390.5 |
| NC(=O)[CH-]N=CCC=O | C | 1469.8 |
| [NH-]C(=O)CN=CCC=O | N | 1492.1 |

**C=CCC(=O)Br**

| ion formed | atom | deprotonation enthalpy (kJ/mol) |
| --- | --- | --- |
| C=C[CH-]C(=O)Br | C | 1398.0 |

**Nc1ccc(O)o1**

| ion formed | atom | deprotonation enthalpy (kJ/mol) |
| --- | --- | --- |
| Nc1ccc([O-])o1 | O | 1435.3 |
| [NH-]c1ccc(O)o1 | N | 1527.2 |

**CC(=O)NCN=CCN**

| ion formed | atom | deprotonation enthalpy (kJ/mol) |
| --- | --- | --- |
| CC(=O)[N-]CN=CCN | N | 1487.8 |
| [CH2-]C(=O)NCN=CCN | C | 1543.4 |
| CC(=O)NCN=CC[NH-] | N | 1603.2 |

**NCC(C=O)CC1CO1**

| ion formed | atom | deprotonation enthalpy (kJ/mol) |
| --- | --- | --- |
| NC[C-](C=O)CC1CO1 | C | 1487.8 |
| [NH-]CC(C=O)CC1CO1 | N | 1609.7 |

**C=CCC(C=O)=NO**

| ion formed | atom | deprotonation enthalpy (kJ/mol) |
| --- | --- | --- |
| C=CCC(C=O)=N[O-] | O | 1414.7 |

**[C-]#[N+]CS(C)(=O)=O**

| ion formed | atom | deprotonation enthalpy (kJ/mol) |
| --- | --- | --- |
| [C-]#[N+][CH-]S(C)(=O)=O | C | 1440.5 |
| [C-]#[N+]CS([CH2-])(=O)=O | C | 1474.8 |

**Nc1nc(CO)c[nH]1**

| ion formed | atom | deprotonation enthalpy (kJ/mol) |
| --- | --- | --- |
| Nc1nc(CO)c[n-]1 | N | 1440.0 |
| [NH-]c1nc(CO)c[nH]1 | N | 1493.4 |
| Nc1nc(C[O-])c[nH]1 | O | 1580.2 |